**Computed isomers (gas phase, 298.15 K)**

C6H9NO6S (±0.03 eV):

| isomer | enthalpy above the lowest of these (eV) |
| --- | --- |
| CS(=O)(=O)CC(=O)O/N=C\CC(=O)O | 0.000 |
| CC(=O)O/C=N\OC(=O)CS(C)(=O)=O | 0.353 |

C15H27N5OS2 (±0.04 eV):

| isomer | enthalpy above the lowest of these (eV) |
| --- | --- |
| N#CCC[C@@]1(N(CN)C(=O)[C@@H]2SCSC[C@@H]2CN)CCCCN1 | 0.000 |
| CSc1ccnc(N(C)COCN2CC[C@@H](N(C)C)CSC2)n1 | 1.033 |

C10H16 (±0.009 eV):

| isomer | enthalpy above the lowest of these (eV) |
| --- | --- |
| C1CC[C@@]23CCC[C@@H]2[C@H]3C1 | 0.000 |
| C1CC[C@@]23CCC[C@@H]2[C@@H]3C1 | 1.184 |

C7H9N3O2 (±0.02 eV):

| isomer | enthalpy above the lowest of these (eV) |
| --- | --- |
| N#C[C@@H]1CCN(C(N)=O)C(=O)C1 | 0.000 |
| NCc1ccnc(CC(=O)O)n1 | 0.591 |
| CC(=O)N[C@@H]1NC(=O)[C@@H]1CC#N | 1.007 |
| COCc1nccc(C(N)=O)n1 | 1.106 |
| CC(=O)Nc1ccc(CO)nn1 | 1.584 |
| CC(C)c1ccnc([N+](=O)[O-])n1 | 3.912 |
| Cc1cc(NN)ccc1[N+](=O)[O-] | 4.547 |
| CN(Cc1ccncc1)[N+](=O)[O-] | 4.609 |